Conformers of CC(=O)N[C@H](CN)CO (calculated, isolated molecules, atoms numbered as in the SMILES, hydrogens last, ±0.1 kcal/mol):

conformer: shape | energy above the lowest (kcal/mol)
1: C1-C2-N4-C5 176°; C2-N4-C5-C6 -157°; N4-C5-C6-N7 -53°; C5-C6-N7-H17 -74°; N4-C5-C8-O9 -70°; hydrogen bond O9-H···O3 1.87 Å | 0.00
2: C1-C2-N4-C5 175°; C2-N4-C5-C6 54°; N4-C5-C6-N7 -100°; C5-C6-N7-H17 -174°; N4-C5-C8-O9 177°; hydrogen bond N7-H···O3 2.08 Å; hydrogen bond O9-H···N7 2.07 Å | 1.40
3: C1-C2-N4-C5 -175°; C2-N4-C5-C6 74°; N4-C5-C6-N7 59°; C5-C6-N7-H17 -79°; N4-C5-C8-O9 87°; hydrogen bond O9-H···O3 1.83 Å | 1.44
4: C1-C2-N4-C5 179°; C2-N4-C5-C6 -90°; N4-C5-C6-N7 -167°; C5-C6-N7-H17 -64°; N4-C5-C8-O9 70° | 1.77
5: C1-C2-N4-C5 175°; C2-N4-C5-C6 -81°; N4-C5-C6-N7 170°; C5-C6-N7-H17 -76°; N4-C5-C8-O9 53° | 1.85